## Reaction enthalpies from bond strengths, computed (isolated molecules, 298.15 K, bond dissociation enthalpies in kJ/mol, ±2 kJ/mol)

CSc1ccc(SC)cc1 + O → CO + CSc1ccc(S)cc1: ΔH 60 kJ/mol
  broken: C-S in CSc1ccc(SC)cc1 272, O-H in O 496
  formed: C-O in CO 384, S-H in CSc1ccc(S)cc1 324

CSc1nc(CO)co1 + Br → OCc1coc(Br)n1 + CS: ΔH 47 kJ/mol
  broken: C-S in CSc1nc(CO)co1 394, Br-H in Br 365
  formed: C-Br in OCc1coc(Br)n1 352, S-H in CS 360